# Tautomers, calculated (gas phase, 298.15 K, ±0.4 kcal/mol)

{"tautomer_a": "CC(=O)c1cocn1", "tautomer_b": "C=C(O)c1cocn1", "delta_h_a_to_b_kcal_per_mol": 10.8, "delta_g_a_to_b_kcal_per_mol": 11.5, "b_at_equilibrium": "<1"}
{"tautomer_a": "OC1=CC1", "tautomer_b": "O=C1CC1", "delta_h_a_to_b_kcal_per_mol": -22.8, "delta_g_a_to_b_kcal_per_mol": -22.0, "b_at_equilibrium": ">99"}
{"tautomer_a": "Nc1nnn(CCO)n1", "tautomer_b": "N=c1nnn(CCO)[nH]1", "delta_h_a_to_b_kcal_per_mol": 32.6, "delta_g_a_to_b_kcal_per_mol": 32.7, "b_at_equilibrium": "<1"}
{"tautomer_a": "CN(C)COC(=O)CF", "tautomer_b": "CN(C)COC(O)=CF", "delta_h_a_to_b_kcal_per_mol": 26.5, "delta_g_a_to_b_kcal_per_mol": 27.0, "b_at_equilibrium": "<1"}
{"tautomer_a": "CC1CC(C=O)C(=O)O1", "tautomer_b": "CC1CC(=CO)C(=O)O1", "delta_h_a_to_b_kcal_per_mol": -0.8, "delta_g_a_to_b_kcal_per_mol": 0.0, "b_at_equilibrium": 52}
{"tautomer_a": "CC1CC(C=O)C(=O)O1", "tautomer_b": "CC1CC(C=O)=C(O)O1", "delta_h_a_to_b_kcal_per_mol": 7.8, "delta_g_a_to_b_kcal_per_mol": 8.6, "b_at_equilibrium": "<1"}
{"tautomer_a": "CP(C)C(O)C(=O)CO", "tautomer_b": "CP(C)C(=O)C(O)CO", "delta_h_a_to_b_kcal_per_mol": 2.1, "delta_g_a_to_b_kcal_per_mol": 2.1, "b_at_equilibrium": 3}
{"tautomer_a": "CP(C)C(O)C(=O)CO", "tautomer_b": "CP(C)C(O)=C(O)CO", "delta_h_a_to_b_kcal_per_mol": 7.9, "delta_g_a_to_b_kcal_per_mol": 8.1, "b_at_equilibrium": "<1"}
{"tautomer_a": "CP(C)C(O)C(=O)CO", "tautomer_b": "CP(C)C(O)C(O)=CO", "delta_h_a_to_b_kcal_per_mol": 10.9, "delta_g_a_to_b_kcal_per_mol": 11.4, "b_at_equilibrium": "<1"}
{"tautomer_a": "CP(C)C(O)C(=O)CO", "tautomer_b": "CP(C)C(O)C(O)C=O", "delta_h_a_to_b_kcal_per_mol": 4.9, "delta_g_a_to_b_kcal_per_mol": 5.3, "b_at_equilibrium": "<1"}
{"tautomer_a": "COC(=O)CC(=O)CS", "tautomer_b": "COC(O)=CC(O)=CS", "delta_h_a_to_b_kcal_per_mol": 23.0, "delta_g_a_to_b_kcal_per_mol": 24.3, "b_at_equilibrium": "<1"}
{"tautomer_a": "COC(=O)CC(=O)CS", "tautomer_b": "COC(=O)C=C(O)CS", "delta_h_a_to_b_kcal_per_mol": -1.7, "delta_g_a_to_b_kcal_per_mol": -0.7, "b_at_equilibrium": 76}
{"tautomer_a": "COC(=O)CC(=O)CS", "tautomer_b": "COC(=O)CC(O)C=S", "delta_h_a_to_b_kcal_per_mol": 12.3, "delta_g_a_to_b_kcal_per_mol": 13.3, "b_at_equilibrium": "<1"}
{"tautomer_a": "COC(=O)CC(=O)CS", "tautomer_b": "COC(O)=CC(O)C=S", "delta_h_a_to_b_kcal_per_mol": 36.7, "delta_g_a_to_b_kcal_per_mol": 37.3, "b_at_equilibrium": "<1"}
{"tautomer_a": "NCCC=CCC(N)=O", "tautomer_b": "NCCC=CC=C(N)O", "delta_h_a_to_b_kcal_per_mol": 20.2, "delta_g_a_to_b_kcal_per_mol": 20.8, "b_at_equilibrium": "<1"}
{"tautomer_a": "NCCC=CCC(N)=O", "tautomer_b": "N=C(O)CC=CCCN", "delta_h_a_to_b_kcal_per_mol": 13.5, "delta_g_a_to_b_kcal_per_mol": 13.0, "b_at_equilibrium": "<1"}
{"tautomer_a": "C#CCOCC(C)=O", "tautomer_b": "C#CCOC=C(C)O", "delta_h_a_to_b_kcal_per_mol": 7.4, "delta_g_a_to_b_kcal_per_mol": 7.9, "b_at_equilibrium": "<1"}
{"tautomer_a": "C#CCOCC(C)=O", "tautomer_b": "C#CCOCC(=C)O", "delta_h_a_to_b_kcal_per_mol": 10.0, "delta_g_a_to_b_kcal_per_mol": 10.9, "b_at_equilibrium": "<1"}
{"tautomer_a": "O=CCC(=O)C=O", "tautomer_b": "O=CC(=O)C=CO", "delta_h_a_to_b_kcal_per_mol": -4.9, "delta_g_a_to_b_kcal_per_mol": -3.6, "b_at_equilibrium": ">99"}
{"tautomer_a": "O=CCC(=O)C=O", "tautomer_b": "O=CC=C(O)C=O", "delta_h_a_to_b_kcal_per_mol": -4.9, "delta_g_a_to_b_kcal_per_mol": -3.5, "b_at_equilibrium": ">99"}
{"tautomer_a": "COC(=O)C(C)F", "tautomer_b": "COC(O)=C(C)F", "delta_h_a_to_b_kcal_per_mol": 26.1, "delta_g_a_to_b_kcal_per_mol": 25.8, "b_at_equilibrium": "<1"}
{"tautomer_a": "C=C(S)C1CC1", "tautomer_b": "CC(S)=C1CC1", "delta_h_a_to_b_kcal_per_mol": 7.7, "delta_g_a_to_b_kcal_per_mol": 7.1, "b_at_equilibrium": "<1"}
{"tautomer_a": "C=C(S)C1CC1", "tautomer_b": "CC(=S)C1CC1", "delta_h_a_to_b_kcal_per_mol": -5.7, "delta_g_a_to_b_kcal_per_mol": -5.7, "b_at_equilibrium": ">99"}